Calculated reaction energies (isolated molecules, 298.15 K, from a machine-learned potential, ±4 kJ/mol)

reaction	reaction enthalpy (kJ/mol)	ΔG (kJ/mol)
CC(=O)NC(Cl)OC(=O)C(N)Cc1ccccc1 + Cl ⇌ CC(=O)NCOC(=O)C(N)Cc1ccccc1 + ClCl	105.1	105.1
CC(=O)NCOC=O + CC(N)Cc1ccccc1 ⇌ CC(=O)NCOC(=O)C(N)Cc1ccccc1 + C	-37.8	-24.0
CC(=O)NCOC(=O)C(N)Cc1cccc(Cl)c1 + Cl ⇌ CC(=O)NCOC(=O)C(N)Cc1ccccc1 + ClCl	117.9	115.2
CC(=O)NCOC(=O)C(N)Cc1cccc([N+](=O)[O-])c1 + O ⇌ CC(=O)NCOC(=O)C(N)Cc1ccccc1 + O[N+](=O)[O-]	127.0	119.9